Heats of reaction (computed, isolated molecules, 298.15 K, ±0.9 kcal/mol):

reaction,ΔH (kcal/mol)
Fc1ccc(C2CCC=C2C2CO2)cc1 + O -> OC1(C2CO2)CCCC1c1ccc(F)cc1,-10.7
Fc1ccc(C2CCC=C2C2CO2)cc1 + O[N+](=O)[O-] -> O=[N+]([O-])c1cc(F)ccc1C1CCC=C1C1CO1 + O,-25.6
Fc1ccc(C2CCC=C2C2CO2)cc1 + O[N+](=O)[O-] -> O=[N+]([O-])c1cc(C2CCC=C2C2CO2)ccc1F + O,-22.6
Fc1ccc(C2CCC=C2C2CO2)cc1 + ClCl -> Fc1ccc(C2CCC=C2C2OC2Cl)cc1 + Cl,-30.5
Fc1ccc(C2CCC=C2C2CO2)cc1 + [H][H] -> Fc1ccc(C2CCCC2C2CO2)cc1,-24.9
Fc1ccc(C2CCC=C2C2CO2)cc1 + Br -> Fc1ccc(C2CCC(Br)C2C2CO2)cc1,-14.2
Fc1ccc(C2CCC=C2C2CO2)cc1 + O -> OCC(O)C1=CCCC1c1ccc(F)cc1,-21.0
Fc1ccc(C2CCC=C2C2CO2)cc1 + BrBr -> Fc1ccc(C2CCC(Br)C2(Br)C2CO2)cc1,-25.1
C[Si](C)(C)c1cc[nH]n1 + O[N+](=O)[O-] -> C[Si](C)(C)c1n[nH]cc1[N+](=O)[O-] + O,-30.3
C[Si](C)(C)c1cc[nH]n1 + ClCl -> C[Si](C)(C)c1cc(Cl)[nH]n1 + Cl,-26.5
C[Si](C)(C)c1cc[nH]n1 + ClCl -> C[Si](C)(CCl)c1cc[nH]n1 + Cl,-26.2
C[Si](C)(C)c1cc[nH]n1 + ClCl -> C[Si](C)(C)c1n[nH]cc1Cl + Cl,-27.3
C[Si](C)(C)c1cc[nH]n1 + O[N+](=O)[O-] -> C[Si](C)(C)c1cc([N+](=O)[O-])[nH]n1 + O,-27.1
Fc1ncnn1C(F)F + ClCl -> Fc1nc(Cl)nn1C(F)F + Cl,-25.7
Fc1ncnn1C(F)F + ClCl -> Fc1ncnn1C(F)(F)Cl + Cl,-22.8
Fc1ncnn1C(F)F + O[N+](=O)[O-] -> O=[N+]([O-])c1nc(F)n(C(F)F)n1 + O,-19.2
CN=C(Cc1ccc(C)cc1)c1ccccc1 + ClCl -> CN=C(Cc1ccc(C)cc1)c1cccc(Cl)c1 + Cl,-29.6
CN=C(Cc1ccc(C)cc1)c1ccccc1 + ClCl -> CN=C(c1ccccc1)C(Cl)c1ccc(C)cc1 + Cl,-28.2
CN=C(Cc1ccc(C)cc1)c1ccccc1 + O[N+](=O)[O-] -> CN=C(Cc1ccc(C)cc1)c1ccccc1[N+](=O)[O-] + O,-27.9
CN=C(Cc1ccc(C)cc1)c1ccccc1 + C -> CN=C(C)c1ccccc1 + Cc1ccc(C)cc1,2.9
CN=C(Cc1ccc(C)cc1)c1ccccc1 + [H][H] -> CNC(Cc1ccc(C)cc1)c1ccccc1,-21.1
CN=C(Cc1ccc(C)cc1)c1ccccc1 + ClCl -> Cc1ccc(CC(=NCCl)c2ccccc2)cc1 + Cl,-29.1
CN=C(Cc1ccc(C)cc1)c1ccccc1 + O[N+](=O)[O-] -> CN=C(Cc1ccc(C)cc1)c1ccc([N+](=O)[O-])cc1 + O,-30.9
CN=C(Cc1ccc(C)cc1)c1ccccc1 + ClCl -> CN=C(Cc1ccc(C)cc1Cl)c1ccccc1 + Cl,-30.5